Computed reaction thermochemistry (isolated molecules, 298.15 K, ±0.4 to 1 kcal/mol)

{"reaction": "ON=C(O)C[SiH3] + C (methane) → CC[SiH3] + OC=NO", "type": "exchange of groups with methane", "reaction_enthalpy_kcal_per_mol": 10.3, "delta_g_kcal_per_mol": 8.6, "log10_k": -6.3}
{"reaction": "ON=C(O)C[SiH3] + ClCl (chlorine) → ON=C(O)C([SiH3])Cl + Cl (hydrogen chloride)", "type": "chlorination of a saturated carbon", "reaction_enthalpy_kcal_per_mol": -24.2, "delta_g_kcal_per_mol": -23.3, "log10_k": 17.1}
{"reaction": "ON=C(O)C[SiH3] + C (methane) → CC(O)=NO + C[SiH3]", "type": "exchange of groups with methane", "reaction_enthalpy_kcal_per_mol": 0.1, "delta_g_kcal_per_mol": -0.8, "log10_k": 0.6}
{"reaction": "ON=C(O)C[SiH3] + [H][H] (hydrogen) → ONC(O)C[SiH3]", "type": "hydrogenation of the C=N bond", "reaction_enthalpy_kcal_per_mol": -7.5, "delta_g_kcal_per_mol": 1.9, "log10_k": -1.4}
{"reaction": "ON=C([SiH3])Cc1ccc(C(F)(F)F)cc1 + ClCl (chlorine) → ON=C([SiH3])Cc1ccc(C(F)(F)F)c(Cl)c1 + Cl (hydrogen chloride)", "type": "chlorination of the aromatic ring", "reaction_enthalpy_kcal_per_mol": -26.1, "delta_g_kcal_per_mol": -25.3, "log10_k": 18.5}
{"reaction": "ON=C([SiH3])Cc1ccc(C(F)(F)F)cc1 + ClCl (chlorine) → ON=C([SiH3])C(Cl)c1ccc(C(F)(F)F)cc1 + Cl (hydrogen chloride)", "type": "chlorination of a saturated carbon", "reaction_enthalpy_kcal_per_mol": -27.4, "delta_g_kcal_per_mol": -26.5, "log10_k": 19.5}
{"reaction": "ON=C([SiH3])Cc1ccc(C(F)(F)F)cc1 + C (methane) → CCc1ccc(C(F)(F)F)cc1 + ON=C[SiH3]", "type": "exchange of groups with methane", "reaction_enthalpy_kcal_per_mol": 6.9, "delta_g_kcal_per_mol": 4.1, "log10_k": -3.0}
{"reaction": "ON=C([SiH3])Cc1ccc(C(F)(F)F)cc1 + O[N+](=O)[O-] (nitric acid) → O=[N+]([O-])c1cc(CC([SiH3])=NO)ccc1C(F)(F)F + O (water)", "type": "nitration of the aromatic ring with nitric acid", "reaction_enthalpy_kcal_per_mol": -22.0, "delta_g_kcal_per_mol": -20.1, "log10_k": 14.7}
{"reaction": "ON=CCBr + Cl (hydrogen chloride) → ON=CCCl + Br (hydrogen bromide)", "type": "exchange of bromine for chlorine", "reaction_enthalpy_kcal_per_mol": 2.6, "delta_g_kcal_per_mol": 2.6, "log10_k": -1.9}
{"reaction": "ON=CCBr + C (methane) → CBr (bromomethane) + CC=NO", "type": "exchange of groups with methane", "reaction_enthalpy_kcal_per_mol": 1.7, "delta_g_kcal_per_mol": 0.6, "log10_k": -0.4}
{"reaction": "ON=CCBr + ClCl (chlorine) → ON=CC(Cl)Br + Cl (hydrogen chloride)", "type": "chlorination of a saturated carbon", "reaction_enthalpy_kcal_per_mol": -24.8, "delta_g_kcal_per_mol": -24.3, "log10_k": 17.8}
{"reaction": "ON=CCBr + N (ammonia) → NCC=NO + Br (hydrogen bromide)", "type": "exchange of bromine for amino", "reaction_enthalpy_kcal_per_mol": 4.2, "delta_g_kcal_per_mol": 4.8, "log10_k": -3.5}
{"reaction": "ON=CCC(F)(F)F + C (methane) → C=NO + CCC(F)(F)F", "type": "exchange of groups with methane", "reaction_enthalpy_kcal_per_mol": 4.3, "delta_g_kcal_per_mol": 2.5, "log10_k": -1.9}
{"reaction": "ON=CCC(F)(F)F + [H][H] (hydrogen) → ONCCC(F)(F)F", "type": "hydrogenation of the C=N bond", "reaction_enthalpy_kcal_per_mol": -15.3, "delta_g_kcal_per_mol": -6.7, "log10_k": 4.9}
{"reaction": "ON=CCC(F)(F)F + ClCl (chlorine) → ON=CC(Cl)C(F)(F)F + Cl (hydrogen chloride)", "type": "chlorination of a saturated carbon", "reaction_enthalpy_kcal_per_mol": -23.0, "delta_g_kcal_per_mol": -22.4, "log10_k": 16.5}
{"reaction": "ON=CCC(F)(F)F + C (methane) → CC(F)(F)F + CC=NO", "type": "exchange of groups with methane", "reaction_enthalpy_kcal_per_mol": -0.6, "delta_g_kcal_per_mol": -2.0, "log10_k": 1.5}